## Bond strengths (calculated, gas phase, 298.15 K, some bonds left out, ±0.6 kcal/mol)

### COc1ccc(C(=O)CC(C)=O)cc1

bond	radicals formed	bond dissociation enthalpy (kcal/mol)
C-H	COc1[c]cc(C(=O)CC(C)=O)cc1 + hydrogen atom ([H])	112.7
C-H	COc1c[c]c(C(=O)CC(C)=O)cc1 + hydrogen atom ([H])	112.5
C-O	methoxy radical (C[O]) + CC(=O)CC(=O)c1cc[c]cc1	103.3
C-C	COc1cc[c]cc1 + CC(=O)C[C]=O	101.6
C-H	[CH2]Oc1ccc(C(=O)CC(C)=O)cc1 + hydrogen atom ([H])	98.2
C-H	[CH2]C(=O)CC(=O)c1ccc(OC)cc1 + hydrogen atom ([H])	96.0
C-H	COc1ccc(C(=O)[CH]C(C)=O)cc1 + hydrogen atom ([H])	92.6
C-C	COc1ccc(C(=O)C[C]=O)cc1 + methyl radical ([CH3])	86.2
C-C	[CH2]C(=O)c1ccc(OC)cc1 + acetyl radical (C[C]=O)	78.1
C-C	COc1ccc([C]=O)cc1 + [CH2]C(C)=O	78.0
C-O	methyl radical ([CH3]) + CC(=O)CC(=O)c1ccc([O])cc1	66.9

### COc1ccc(C(=O)Cc2cccs2)cc1

bond	radicals formed	bond dissociation enthalpy (kcal/mol)
C-H	COc1ccc(C(=O)Cc2cc[c]s2)cc1 + hydrogen atom ([H])	117.6
C-H	COc1ccc(C(=O)Cc2[c]ccs2)cc1 + hydrogen atom ([H])	115.4
C-H	COc1ccc(C(=O)Cc2c[c]cs2)cc1 + hydrogen atom ([H])	115.3
C-H	COc1[c]cc(C(=O)Cc2cccs2)cc1 + hydrogen atom ([H])	112.5
C-H	COc1c[c]c(C(=O)Cc2cccs2)cc1 + hydrogen atom ([H])	111.3
C-O	methoxy radical (C[O]) + O=C(Cc1cccs1)c1cc[c]cc1	103.0
C-C	[CH2]C(=O)c1ccc(OC)cc1 + [c]1cccs1	101.9
C-C	COc1cc[c]cc1 + O=[C]Cc1cccs1	100.7
C-H	[CH2]Oc1ccc(C(=O)Cc2cccs2)cc1 + hydrogen atom ([H])	98.1
C-H	COc1ccc(C(=O)[CH]c2cccs2)cc1 + hydrogen atom ([H])	80.1
C-C	COc1ccc([C]=O)cc1 + [CH2]c1cccs1	68.4
C-O	methyl radical ([CH3]) + [O]c1ccc(C(=O)Cc2cccs2)cc1	66.2

### COc1ccc(CC(=O)C(=O)O)cc1

bond	radicals formed	bond dissociation enthalpy (kcal/mol)
C-H	COc1c[c]c(CC(=O)C(=O)O)cc1 + hydrogen atom ([H])	113.0
C-H	COc1[c]cc(CC(=O)C(=O)O)cc1 + hydrogen atom ([H])	112.8
C-O	COc1ccc(CC(=O)[C]=O)cc1 + hydroxyl radical ([OH])	107.4
C-O	methoxy radical (C[O]) + O=C(O)C(=O)Cc1cc[c]cc1	102.3
C-H	[CH2]Oc1ccc(CC(=O)C(=O)O)cc1 + hydrogen atom ([H])	97.9
C-C	COc1cc[c]cc1 + [CH2]C(=O)C(=O)O	96.6
C-C	COc1ccc(C[C]=O)cc1 + O=[C]O	81.8
C-H	COc1ccc([CH]C(=O)C(=O)O)cc1 + hydrogen atom ([H])	78.8
C-C	[CH2]c1ccc(OC)cc1 + O=[C]C(=O)O	75.7
C-O	methyl radical ([CH3]) + [O]c1ccc(CC(=O)C(=O)O)cc1	65.6

### COc1ccc(CC(=O)C2CO2)cc1

bond	radicals formed	bond dissociation enthalpy (kcal/mol)
C-H	COc1[c]cc(CC(=O)C2CO2)cc1 + hydrogen atom ([H])	114.7
C-H	COc1c[c]c(CC(=O)C2CO2)cc1 + hydrogen atom ([H])	113.3
C-H	COc1ccc(CC(=O)C2[CH]O2)cc1 + hydrogen atom ([H])	103.7
C-O	methoxy radical (C[O]) + O=C(Cc1cc[c]cc1)C1CO1	101.9
C-H	COc1ccc(CC(=O)[C]2CO2)cc1 + hydrogen atom ([H])	98.2
C-H	[CH2]Oc1ccc(CC(=O)C2CO2)cc1 + hydrogen atom ([H])	97.7
C-C	COc1cc[c]cc1 + [CH2]C(=O)C1CO1	97.5
C-C	COc1ccc(C[C]=O)cc1 + [CH]1CO1	89.6
C-H	COc1ccc([CH]C(=O)C2CO2)cc1 + hydrogen atom ([H])	81.5
C-C	[CH2]c1ccc(OC)cc1 + O=[C]C1CO1	73.7
C-O	methyl radical ([CH3]) + [O]c1ccc(CC(=O)C2CO2)cc1	64.6

### COc1ccc(CC(=O)CF)cc1

bond	radicals formed	bond dissociation enthalpy (kcal/mol)
C-H	COc1c[c]c(CC(=O)CF)cc1 + hydrogen atom ([H])	113.0
C-H	COc1[c]cc(CC(=O)CF)cc1 + hydrogen atom ([H])	112.6
C-F	[CH2]C(=O)Cc1ccc(OC)cc1 + fluorine atom ([F])	104.4
C-O	methoxy radical (C[O]) + O=C(CF)Cc1cc[c]cc1	102.0
C-H	[CH2]Oc1ccc(CC(=O)CF)cc1 + hydrogen atom ([H])	97.8
C-C	COc1cc[c]cc1 + [CH2]C(=O)CF	97.0
C-H	COc1ccc(CC(=O)[CH]F)cc1 + hydrogen atom ([H])	91.0
C-C	COc1ccc(C[C]=O)cc1 + [CH2]F	83.7
C-H	COc1ccc([CH]C(=O)CF)cc1 + hydrogen atom ([H])	81.2
C-C	[CH2]c1ccc(OC)cc1 + O=[C]CF	72.8
C-O	methyl radical ([CH3]) + [O]c1ccc(CC(=O)CF)cc1	64.8

### COc1ccc(CC(=O)Cl)cc1

bond	radicals formed	bond dissociation enthalpy (kcal/mol)
C-H	COc1[c]cc(CC(=O)Cl)cc1 + hydrogen atom ([H])	112.8
C-H	COc1c[c]c(CC(=O)Cl)cc1 + hydrogen atom ([H])	112.8
C-O	methoxy radical (C[O]) + O=C(Cl)Cc1cc[c]cc1	102.3
C-C	COc1cc[c]cc1 + [CH2]C(=O)Cl	98.9
C-H	[CH2]Oc1ccc(CC(=O)Cl)cc1 + hydrogen atom ([H])	97.9
C-Cl	COc1ccc(C[C]=O)cc1 + chlorine atom ([Cl])	84.4
C-H	COc1ccc([CH]C(=O)Cl)cc1 + hydrogen atom ([H])	81.4
C-C	[CH2]c1ccc(OC)cc1 + O=[C]Cl	73.9
C-O	methyl radical ([CH3]) + [O]c1ccc(CC(=O)Cl)cc1	65.6